## Bond dissociation enthalpies, calculated (gas phase, 298.15 K, some bonds left out, ±1.9 kJ/mol)

### O=CCC=CCF

bond: radicals formed; bond dissociation enthalpy (kJ/mol)
- C-C: formyl radical, [CH]=O + [CH2]C=CCF; 286
- C-H: O=C[CH]C=CCF + hydrogen atom, [H]; 335
- C-H: O=CCC=C[CH]F + hydrogen atom, [H]; 354
- C-H: O=[C]CC=CCF + hydrogen atom, [H]; 373
- C-C: [CH2]C=O + [CH]=CCF; 393
- C-F: [CH2]C=CCC=O + fluorine atom, [F]; 406
- C-C: [CH]=CCC=O + [CH2]F; 427
- C-H: O=CC[C]=CCF + hydrogen atom, [H]; 457
- C-H: O=CCC=[C]CF + hydrogen atom, [H]; 462

### NC1CCN(S)C(=O)C1

- N-S: NC1CC[N]C(=O)C1 + sulfanyl radical, [SH]; 286
- S-H: NC1CCN([S])C(=O)C1 + hydrogen atom, [H]; 316
- C-N: amino radical, [NH2] + O=C1C[CH]CCN1S; 363
- C-H: N[C]1CCN(S)C(=O)C1 + hydrogen atom, [H]; 382
- C-H: NC1C[CH]N(S)C(=O)C1 + hydrogen atom, [H]; 385
- C-H: NC1[CH]C(=O)N(S)CC1 + hydrogen atom, [H]; 395
- C-H: NC1[CH]CN(S)C(=O)C1 + hydrogen atom, [H]; 421
- N-H: [NH]C1CCN(S)C(=O)C1 + hydrogen atom, [H]; 423

### CC(CO)P(C)(C)=O

- C-P: C[CH]CO + C[P](C)=O; 361
- C-P: CC(CO)[P](C)=O + methyl radical, [CH3]; 363
- C-C: C[CH]P(C)(C)=O + [CH2]O; 364
- C-C: methyl radical, [CH3] + CP(C)(=O)[CH]CO; 367
- C-H: CC([CH]O)P(C)(C)=O + hydrogen atom, [H]; 386
- C-H: C[C](CO)P(C)(C)=O + hydrogen atom, [H]; 404
- C-O: [CH2]C(C)P(C)(C)=O + hydroxyl radical, [OH]; 405
- C-H: [CH2]C(CO)P(C)(C)=O + hydrogen atom, [H]; 419
- C-H: [CH2]P(C)(=O)C(C)CO + hydrogen atom, [H]; 431
- O-H: CC(C[O])P(C)(C)=O + hydrogen atom, [H]; 452

### CC(=O)OC1CC1=O

- C-C: methyl radical, [CH3] + O=[C]OC1CC1=O; 400
- C-H: CC(=O)O[C]1CC1=O + hydrogen atom, [H]; 404
- C-H: [CH2]C(=O)OC1CC1=O + hydrogen atom, [H]; 412

### CC(C)CNCC#N

- C-N: CC(C)C[NH] + [CH2]C#N; 313
- C-C: isopropyl radical, C[CH]C + [CH2]NCC#N; 345
- C-H: CC(C)CN[CH]C#N + hydrogen atom, [H]; 346
- C-N: [CH2]C(C)C + N#CC[NH]; 360
- C-C: methyl radical, [CH3] + C[CH]CNCC#N; 370
- C-H: CC(C)[CH]NCC#N + hydrogen atom, [H]; 393
- N-H: CC(C)C[N]CC#N + hydrogen atom, [H]; 403
- C-H: C[C](C)CNCC#N + hydrogen atom, [H]; 404
- C-H: [CH2]C(C)CNCC#N + hydrogen atom, [H]; 425
- C-C: [CH2]NCC(C)C + [C]#N; 468

### C=CC(N)OC=CCF

- C-O: C=C[CH]N + [O]C=CCF; 203
- C-N: C=C[CH]OC=CCF + amino radical, [NH2]; 317
- C-H: C=C[C](N)OC=CCF + hydrogen atom, [H]; 345
- C-H: C=CC(N)OC=C[CH]F + hydrogen atom, [H]; 357
- C-F: [CH2]C=COC(N)C=C + fluorine atom, [F]; 405
- C-C: vinyl radical, [CH]=C + N[CH]OC=CCF; 413
- C-O: C=CC(N)[O] + [CH]=CCF; 428
- N-H: C=CC([NH])OC=CCF + hydrogen atom, [H]; 436
- C-C: [CH]=COC(N)C=C + [CH2]F; 440
- C-H: C=CC(N)O[C]=CCF + hydrogen atom, [H]; 451
- C-H: C=[C]C(N)OC=CCF + hydrogen atom, [H]; 461
- C-H: C=CC(N)OC=[C]CF + hydrogen atom, [H]; 462
- C-H: [CH]=CC(N)OC=CCF + hydrogen atom, [H]; 469

### O=C1CCC1CCO

- C-C: O=C1[CH]CC1 + [CH2]CO; 359
- C-H: O=C1CC[C]1CCO + hydrogen atom, [H]; 367
- C-C: [CH2]C1CCC1=O + [CH2]O; 368
- C-H: O=C1CCC1C[CH]O + hydrogen atom, [H]; 390
- C-H: O=C1[CH]CC1CCO + hydrogen atom, [H]; 391
- C-O: [CH2]CC1CCC1=O + hydroxyl radical, [OH]; 404
- C-H: O=C1CCC1[CH]CO + hydrogen atom, [H]; 412
- C-H: O=C1C[CH]C1CCO + hydrogen atom, [H]; 425
- O-H: [O]CCC1CCC1=O + hydrogen atom, [H]; 446